A relaxed molecule, calculated positions (pm). Atoms in the order of the SMILES, hydrogens last

atom x y z
C1 -282.8 143.5 -57.0
C2 -186.6 58.1 -19.3
C3 -48.0 83.5 -52.1
C4 60.6 7.8 -25.5
C5 190.5 57.4 -85.1
N6 292.7 -30.9 -87.9
O7 200.5 171.7 -125.9
C8 56.8 -119.5 50.0
O9 121.2 -217.7 17.5
C10 -26.1 -133.1 176.8
F11 -62.6 -12.5 231.5
H12 -258.5 233.7 -111.7
H13 -386.6 125.2 -33.8
H14 -213.8 -31.2 35.0
H15 -28.1 172.5 -110.8
H16 376.6 -1.3 -134.4
H17 275.4 -128.4 -71.0
H18 34.6 -187.6 248.9
H19 -115.9 -191.3 155.1

Bonds of each atom but hydrogen, with their lengths:
C1: C2 134.0, H12 108.3, H13 107.9
C2: C1 134.0, C3 144.7, H14 108.0
C3: C2 144.7, C4 135.0, H15 108.5
C4: C3 135.0, C5 151.3, C8 148.1
C5: C4 151.3, N6 135.1, O7 121.8
N6: C5 135.1, H16 100.4, H17 100.5
O7: C5 121.8
C8: C4 148.1, O9 121.8, C10 152.1
O9: C8 121.8
C10: C8 152.1, F11 137.4, H18 108.9, H19 109.2
F11: C10 137.4

Double bonds: C1=C2, C3=C4, C5=O7, C8=O9

C3=C4 E: C2 and C5 on opposite sides

SMILES: C=C/C=C(/C(N)=O)C(=O)CF